Electron affinities of radicals, computed (isolated molecules, 298.15 K, ±2 kJ/mol)

radical: anion; electron affinity (kJ/mol)
- [CH2]S(=O)CC(C=O)=NC: [CH2-]S(=O)CC(C=O)=NC; 208.7
- CN=C([CH]S(C)=O)C=O: CN=C(C=O)[CH-]S(C)=O; 246.8